**Computed acidities (isolated molecules, 298.15 K, from a machine-learned potential, ±2 kJ/mol)**

O=[N+]([O-])C(F)c1nnns1

| ion formed | atom | deprotonation enthalpy (kJ/mol) |
| --- | --- | --- |
| O=[N+]([O-])[C-](F)c1nnns1 | C | 1319 |

O=[N+]([O-])C(O)Cc1cnoc1

| ion formed | atom | deprotonation enthalpy (kJ/mol) |
| --- | --- | --- |
| O=[N+]([O-])[C-](O)Cc1cnoc1 | C | 1426 |

O=[N+]([O-])C(O)c1ncccn1

| ion formed | atom | deprotonation enthalpy (kJ/mol) |
| --- | --- | --- |
| O=[N+]([O-])[C-](O)c1ncccn1 | C | 1434 |